Reaction thermochemistry (computed, isolated molecules, 298.15 K, ±2 to 5 kJ/mol)

reaction,type,heat of reaction (kJ/mol),Gibbs energy of reaction (kJ/mol)
COc1cncc(C(C)(C)C)c1 + ClCl → COc1cncc(C(C)(C)C)c1Cl + Cl,chlorination of the aromatic ring,-102.1,-98.5
COc1cncc(C(C)(C)C)c1 + ClCl → CC(C)(C)c1cncc(OCCl)c1 + Cl,chlorination of a saturated carbon,-126.6,-123.7
CS(=O)(=O)C1CN(Br)CCO1 + ClCl → CS(=O)(=O)C1OCCN(Br)C1Cl + Cl,chlorination of a saturated carbon,-108.8,-104.9
CS(=O)(=O)C1CN(Br)CCO1 + ClCl → CS(=O)(=O)C1CN(Br)C(Cl)CO1 + Cl,chlorination of a saturated carbon,-131.0,-128.4
CC(O)(c1ccc[nH]1)c1c(Br)ncnc1CC=NO + ClCl → CC(O)(c1cc(Cl)c[nH]1)c1c(Br)ncnc1CC=NO + Cl,chlorination of the aromatic ring,-108.0,-102.9
CC(O)(c1ccc[nH]1)c1c(Br)ncnc1CC=NO + O[N+](=O)[O-] → CC(O)(c1ccc([N+](=O)[O-])[nH]1)c1c(Br)ncnc1CC=NO + O,nitration of the aromatic ring with nitric acid,-130.6,-120.0
C#CC(N)(C#N)CF + [H][H] → C=CC(N)(C#N)CF,hydrogenation of the C#C bond to C=C,-191.0,-153.0
C#CC(N)(C#N)CF + C → C#CC(C)(N)C#N + CF,exchange of groups with methane,15.2,9.8
COC(=O)BCS(C)(=O)=O + ClCl → CS(=O)(=O)CBC(=O)OCCl + Cl,chlorination of a saturated carbon,-116.9,-113.1
COC(=O)BCS(C)(=O)=O + ClCl → COC(=O)BC(Cl)S(C)(=O)=O + Cl,chlorination of a saturated carbon,-97.2,-92.7
COC1C(F)CC1C#N + ClCl → COC1C(F)CC1(Cl)C#N + Cl,chlorination of a saturated carbon,-103.6,-100.7
COC1C(F)CC1C#N + C → C#N + COC1C(C)CC1F,exchange of groups with methane,33.3,31.9
CCC(CCO)CCC(F)(F)F + C → CCC + OCCCCCC(F)(F)F,exchange of groups with methane,10.6,1.6
CCC(CCO)CCC(F)(F)F + C → CCC(C)CCO + CCC(F)(F)F,exchange of groups with methane,8.6,-1.8
C=CC(S)SC=CCC#N + O → C=CC(S)SC=CCC(N)=O,addition of water to the C≡N bond,-74.0,-28.2
C=CC(S)SC=CCC#N + OO → C=CC(S)S(=O)C=CCC#N + O,oxidation of the sulfur atom with hydrogen peroxide,-217.4,-209.7
N#Cc1ccc(CC(O)=CB(O)O)cc1 + O → N#Cc1ccc(CC(O)(O)CB(O)O)cc1,addition of water to the C=C bond,-48.7,0.1
N#Cc1ccc(CC(O)=CB(O)O)cc1 + O → N#Cc1ccc(CC(O)C(O)B(O)O)cc1,addition of water to the C=C bond,17.7,63.2
CC(=O)C1CCCCC1C=O + C#N → CC(O)(C#N)C1CCCCC1C=O,addition of hydrogen cyanide to the carbonyl group,-33.1,16.8
CC(=O)C1CCCCC1C=O + NO → CC(=O)C1CCCCC1C=NO + O,oxime formation,-51.1,-45.0
O=C(O)c1c[nH]c2cc(S)ccc12 → Sc1ccc2cc[nH]c2c1 + O=C=O,loss of carbon dioxide,-5.9,-50.7
O=C(O)c1c[nH]c2cc(S)ccc12 + O[N+](=O)[O-] → O=C(O)c1c[nH]c2c([N+](=O)[O-])c(S)ccc12 + O,nitration of the aromatic ring with nitric acid,-125.9,-115.3